Deprotonation enthalpies (computed, gas phase, 298.15 K, machine-learned potential, ±2 kJ/mol):

C=CCC(Br)CO

ion formed,atom,deprotonation enthalpy (kJ/mol)
C=CCC(Br)C[O-],O,1520

O=C1CC(=O)N(C(F)F)C(=O)N1

ion formed,atom,deprotonation enthalpy (kJ/mol)
O=c1[cH-]c(=O)n(C(F)F)c(=O)[nH]1,C,1328
O=C1CC(=O)N(C(F)F)C(=O)[N-]1,N,1366

O=c1cc(Br)[nH]c(=O)[nH]1

ion formed,atom,deprotonation enthalpy (kJ/mol)
O=c1cc(Br)[n-]c(=O)[nH]1,N,1354
O=c1cc(Br)[nH]c(=O)[n-]1,N,1419

O=CCCCOc1ccccc1

ion formed,atom,deprotonation enthalpy (kJ/mol)
O=C[CH-]CCOc1ccccc1,C,1496

C=CC(OC=COC(C)=O)c1ccc(N)cc1

ion formed,atom,deprotonation enthalpy (kJ/mol)
C=CC(OC=COC(C)=O)c1ccc([NH-])cc1,N,1496
C=CC(OC=COC([CH2-])=O)c1ccc(N)cc1,C,1512

N#CCCCCCF

ion formed,atom,deprotonation enthalpy (kJ/mol)
N#C[CH-]CCCCF,C,1554

CC(=O)OCC(O)C(O)C(C)=O

ion formed,atom,deprotonation enthalpy (kJ/mol)
CC(=O)OCC(O)C([O-])C(C)=O,O,1462
[CH2-]C(=O)C(O)C(O)COC(C)=O,C,1464
CC(=O)OCC(O)[C-](O)C(C)=O,C,1465
[CH2-]C(=O)OCC(O)C(O)C(C)=O,C,1477
CC(=O)OCC([O-])C(O)C(C)=O,O,1487

O=[N+]([O-])C1CCC1C1CCC1

ion formed,atom,deprotonation enthalpy (kJ/mol)
O=[N+]([O-])[C-]1CCC1C1CCC1,C,1488

O=C(O)CC1CCC(c2ccccc2)C1

ion formed,atom,deprotonation enthalpy (kJ/mol)
O=C([O-])CC1CCC(c2ccccc2)C1,O,1424
O=C(O)[CH-]C1CCC(c2ccccc2)C1,C,1525

O=CCC=CBr

ion formed,atom,deprotonation enthalpy (kJ/mol)
O=C[CH-]C=CBr,C,1432